Computed enthalpies of homolysis of FC1COC(Cc2ccccc2)C1 (gas phase, 298.15 K, ±2 kJ/mol)

bond: radicals formed, enthalpy of homolysis (kJ/mol)
C-F: [F] + [CH]1COC(Cc2ccccc2)C1, 473
C-C: FC1C[CH]OC1 + [CH2]c1ccccc1, 315
C-C: [CH2]C1CC(F)CO1 + [c]1ccccc1, 436
C-H: F[C]1COC(Cc2ccccc2)C1 + [H], 422
C-H: FC1[CH]OC(Cc2ccccc2)C1 + [H], 387
C-H: FC1CO[C](Cc2ccccc2)C1 + [H], 391
C-H: FC1COC([CH]c2ccccc2)C1 + [H], 375
C-H: FC1COC(Cc2[c]cccc2)C1 + [H], 470
C-H: FC1COC(Cc2c[c]ccc2)C1 + [H], 470
C-H: FC1COC(Cc2cc[c]cc2)C1 + [H], 472
C-H: FC1[CH]C(Cc2ccccc2)OC1 + [H], 418